## Computed conformers (gas phase, atoms numbered as in the SMILES, hydrogens last, from a machine-learned potential, ±0.4 kJ/mol)

### NNc1nc(NC(=O)c2nnn[nH]2)n[nH]1

conformer	shape	energy above the lowest (kJ/mol)
1	H16-N1-N2-C3 144°; N1-N2-C3-N4 162°; N4-C5-N6-C7 -179°; C5-N6-C7-O8 -1°; N6-C7-C9-N10 0°	0.00
2	H16-N1-N2-C3 145°; N1-N2-C3-N4 161°; N4-C5-N6-C7 -3°; C5-N6-C7-O8 1°; N6-C7-C9-N10 0°	3.16
3	H16-N1-N2-C3 28°; N1-N2-C3-N4 12°; N4-C5-N6-C7 -178°; C5-N6-C7-O8 1°; N6-C7-C9-N10 0°	7.02
4	H16-N1-N2-C3 88°; N1-N2-C3-N4 -9°; N4-C5-N6-C7 -2°; C5-N6-C7-O8 1°; N6-C7-C9-N10 -1°	9.26
5	H16-N1-N2-C3 99°; N1-N2-C3-N4 -166°; N4-C5-N6-C7 9°; C5-N6-C7-O8 174°; N6-C7-C9-N10 179°; hydrogen bond N13-H···N4 1.78 Å	18.84

### NNc1nc(NCC(=O)O[C@@]23CCCO[C@@H]2CSCC3)ncc1N

conformer	shape	energy above the lowest (kJ/mol)
1	H25-N1-N2-C3 -23°; N1-N2-C3-N4 -14°; N4-C5-N6-C7 166°; C5-N6-C7-C8 -174°; N6-C7-C8-O9 -155°; O10 on C11 axial; C20 on C11 equatorial; C17 on C16 axial; O10 on C11 equatorial; C12 on C11 axial; O15 on C16 equatorial	0.00
2	H25-N1-N2-C3 25°; N1-N2-C3-N4 14°; N4-C5-N6-C7 -164°; C5-N6-C7-C8 56°; N6-C7-C8-O9 31°	7.90
3	H25-N1-N2-C3 155°; N1-N2-C3-N4 144°; N4-C5-N6-C7 166°; C5-N6-C7-C8 -60°; N6-C7-C8-O9 -22°; O10 on C11 axial; C20 on C11 equatorial; C17 on C16 axial; O10 on C11 equatorial; C12 on C11 axial; O15 on C16 equatorial	9.66
4	H25-N1-N2-C3 91°; N1-N2-C3-N4 -16°; N4-C5-N6-C7 15°; C5-N6-C7-C8 63°; N6-C7-C8-O9 14°	10.84
5	H25-N1-N2-C3 -89°; N1-N2-C3-N4 14°; N4-C5-N6-C7 -168°; C5-N6-C7-C8 165°; N6-C7-C8-O9 -10°	15.31